## Calculated enthalpies of isomers (isolated molecules, 298.15 K, from a machine-learned potential, ±1.1 kJ/mol)

### C11H14N2O3

isomer,enthalpy above the lowest of these (kJ/mol)
CO/C(CC(=O)O)=N/Cc1ccc(N)cc1,0.0
CO/C(CC(=O)O)=N\Cc1ccc(N)cc1,6.2

### C10H8N2O5

isomer,enthalpy above the lowest of these (kJ/mol)
O=C1NC(=O)[C@H](c2ccc([N+](=O)[O-])cc2)[C@H]1O,0.0
O=C1NC(=O)[C@H](c2ccc([N+](=O)[O-])cc2)[C@@H]1O,8.2